# Effects of one substituent (computed, isolated molecules, 298.15 K, machine-learned potential, ±0.02 eV)

## Bond dissociation enthalpy

substituent: molecule; product; bond dissociation enthalpy (eV)
- cyclopropyl: c1ccc2[nH]c(C3CC3)nc2c1; [c]1ccc2nc(C3CC3)[nH]c2c1 + [H]; 4.840
- ethyl: CCc1nc2ccccc2[nH]1; CCc1nc2cc[c]cc2[nH]1 + [H]; 4.889
- tert-butyl: CC(C)(C)c1nc2ccccc2[nH]1; CC(C)(C)c1nc2cc[c]cc2[nH]1 + [H]; 4.901
- isopropyl: CC(C)c1nc2ccccc2[nH]1; CC(C)c1nc2cc[c]cc2[nH]1 + [H]; 4.901
- aminomethyl: NCc1nc2ccccc2[nH]1; NCc1nc2cc[c]cc2[nH]1 + [H]; 4.902
- benzyl: c1ccc(Cc2nc3ccccc3[nH]2)cc1; [c]1ccc2nc(Cc3ccccc3)[nH]c2c1 + [H]; 4.903
- methyl: Cc1nc2ccccc2[nH]1; Cc1nc2cc[c]cc2[nH]1 + [H]; 4.903
- H: c1ccc2[nH]cnc2c1; [c]1ccc2nc[nH]c2c1 + [H]; 4.904
- vinyl: C=Cc1nc2ccccc2[nH]1; C=Cc1nc2cc[c]cc2[nH]1 + [H]; 4.904
- hydroxymethyl: OCc1nc2ccccc2[nH]1; OCc1nc2cc[c]cc2[nH]1 + [H]; 4.905
- phenyl: c1ccc(-c2nc3ccccc3[nH]2)cc1; [c]1ccc2nc(-c3ccccc3)[nH]c2c1 + [H]; 4.906
- ethynyl: C#Cc1nc2ccccc2[nH]1; C#Cc1nc2cc[c]cc2[nH]1 + [H]; 4.906
- methoxycarbonyl: COC(=O)c1nc2ccccc2[nH]1; COC(=O)c1nc2cc[c]cc2[nH]1 + [H]; 4.906
- acetyl: CC(=O)c1nc2ccccc2[nH]1; CC(=O)c1nc2cc[c]cc2[nH]1 + [H]; 4.906
- methylthio: CSc1nc2ccccc2[nH]1; CSc1nc2cc[c]cc2[nH]1 + [H]; 4.907
- formyl: O=Cc1nc2ccccc2[nH]1; O=Cc1nc2cc[c]cc2[nH]1 + [H]; 4.907
- amino: Nc1nc2ccccc2[nH]1; Nc1nc2cc[c]cc2[nH]1 + [H]; 4.908
- acetamido: CC(=O)Nc1nc2ccccc2[nH]1; CC(=O)Nc1nc2cc[c]cc2[nH]1 + [H]; 4.908
- methoxy: COc1nc2ccccc2[nH]1; COc1nc2cc[c]cc2[nH]1 + [H]; 4.908
- dimethylamino: CN(C)c1nc2ccccc2[nH]1; CN(C)c1nc2cc[c]cc2[nH]1 + [H]; 4.908
- acetoxy: CC(=O)Oc1nc2ccccc2[nH]1; CC(=O)Oc1nc2cc[c]cc2[nH]1 + [H]; 4.908
- carbamoyl: NC(=O)c1nc2ccccc2[nH]1; NC(=O)c1nc2cc[c]cc2[nH]1 + [H]; 4.909
- mercapto: Sc1nc2ccccc2[nH]1; Sc1nc2cc[c]cc2[nH]1 + [H]; 4.909
- bromo: Brc1nc2ccccc2[nH]1; Brc1nc2cc[c]cc2[nH]1 + [H]; 4.910
- chloro: Clc1nc2ccccc2[nH]1; Clc1nc2cc[c]cc2[nH]1 + [H]; 4.910
- hydroxy: Oc1nc2ccccc2[nH]1; Oc1nc2cc[c]cc2[nH]1 + [H]; 4.910
- fluoro: Fc1nc2ccccc2[nH]1; Fc1nc2cc[c]cc2[nH]1 + [H]; 4.911
- trifluoromethyl: FC(F)(F)c1nc2ccccc2[nH]1; FC(F)(F)c1nc2cc[c]cc2[nH]1 + [H]; 4.912
- methylsulfonyl: CS(=O)(=O)c1nc2ccccc2[nH]1; CS(=O)(=O)c1nc2cc[c]cc2[nH]1 + [H]; 4.913
- cyano: N#Cc1nc2ccccc2[nH]1; N#Cc1nc2cc[c]cc2[nH]1 + [H]; 4.914
- carboxy: O=C(O)c1nc2ccccc2[nH]1; O=C(O)c1nc2cc[c]cc2[nH]1 + [H]; 4.914
- nitro: O=[N+]([O-])c1nc2ccccc2[nH]1; O=[N+]([O-])c1nc2cc[c]cc2[nH]1 + [H]; 4.914

- vinyl: C=CC(N)C(=O)OCCO; C=C[C](N)C(=O)OCCO + [H]; 3.005
- acetyl: CC(=O)C(N)C(=O)OCCO; CC(=O)[C](N)C(=O)OCCO + [H]; 3.063
- ethynyl: C#CC(N)C(=O)OCCO; C#C[C](N)C(=O)OCCO + [H]; 3.078
- formyl: NC(C=O)C(=O)OCCO; N[C](C=O)C(=O)OCCO + [H]; 3.091
- amino: NC(N)C(=O)OCCO; N[C](N)C(=O)OCCO + [H]; 3.173
- cyano: N#CC(N)C(=O)OCCO; N#C[C](N)C(=O)OCCO + [H]; 3.185
- methoxycarbonyl: COC(=O)C(N)C(=O)OCCO; COC(=O)[C](N)C(=O)OCCO + [H]; 3.195
- phenyl: NC(C(=O)OCCO)c1ccccc1; N[C](C(=O)OCCO)c1ccccc1 + [H]; 3.221
- carbamoyl: NC(=O)C(N)C(=O)OCCO; N[C](C(N)=O)C(=O)OCCO + [H]; 3.249
- aminomethyl: NCC(N)C(=O)OCCO; NC[C](N)C(=O)OCCO + [H]; 3.374
- methyl: CC(N)C(=O)OCCO; C[C](N)C(=O)OCCO + [H]; 3.382
- carboxy: NC(C(=O)O)C(=O)OCCO; N[C](C(=O)O)C(=O)OCCO + [H]; 3.387
- isopropyl: CC(C)C(N)C(=O)OCCO; CC(C)[C](N)C(=O)OCCO + [H]; 3.406
- mercapto: NC(S)C(=O)OCCO; N[C](S)C(=O)OCCO + [H]; 3.409
- hydroxy: NC(O)C(=O)OCCO; N[C](O)C(=O)OCCO + [H]; 3.413
- benzyl: NC(Cc1ccccc1)C(=O)OCCO; N[C](Cc1ccccc1)C(=O)OCCO + [H]; 3.425
- ethyl: CCC(N)C(=O)OCCO; CC[C](N)C(=O)OCCO + [H]; 3.428
- cyclopropyl: NC(C(=O)OCCO)C1CC1; N[C](C(=O)OCCO)C1CC1 + [H]; 3.430
- dimethylamino: CN(C)C(N)C(=O)OCCO; CN(C)[C](N)C(=O)OCCO + [H]; 3.435
- tert-butyl: CC(C)(C)C(N)C(=O)OCCO; CC(C)(C)[C](N)C(=O)OCCO + [H]; 3.481
- H: NCC(=O)OCCO; N[CH]C(=O)OCCO + [H]; 3.498
- methylthio: CSC(N)C(=O)OCCO; CS[C](N)C(=O)OCCO + [H]; 3.501
- methoxy: COC(N)C(=O)OCCO; CO[C](N)C(=O)OCCO + [H]; 3.523
- nitro: NC(C(=O)OCCO)[N+](=O)[O-]; N[C](C(=O)OCCO)[N+](=O)[O-] + [H]; 3.530
- methylsulfonyl: CS(=O)(=O)C(N)C(=O)OCCO; CS(=O)(=O)[C](N)C(=O)OCCO + [H]; 3.534
- trifluoromethyl: NC(C(=O)OCCO)C(F)(F)F; N[C](C(=O)OCCO)C(F)(F)F + [H]; 3.535
- hydroxymethyl: NC(CO)C(=O)OCCO; N[C](CO)C(=O)OCCO + [H]; 3.553
- acetamido: CC(=O)NC(N)C(=O)OCCO; CC(=O)N[C](N)C(=O)OCCO + [H]; 3.621
- acetoxy: CC(=O)OC(N)C(=O)OCCO; CC(=O)O[C](N)C(=O)OCCO + [H]; 3.672
- chloro: NC(Cl)C(=O)OCCO; N[C](Cl)C(=O)OCCO + [H]; 3.692
- bromo: NC(Br)C(=O)OCCO; N[C](Br)C(=O)OCCO + [H]; 3.763
- fluoro: NC(F)C(=O)OCCO; N[C](F)C(=O)OCCO + [H]; 3.797

## Deprotonation enthalpy

substituent: molecule; product; deprotonation enthalpy (eV)
- difluoromethyl: N#Cc1ccc(C(O)CC(=O)CC(F)F)cc1; N#Cc1ccc(C([O-])CC(=O)CC(F)F)cc1; 14.934
- bromo: N#Cc1ccc(C(O)CC(=O)CBr)cc1; N#Cc1ccc(C([O-])CC(=O)CBr)cc1; 14.975
- fluoro: N#Cc1ccc(C(O)CC(=O)CF)cc1; N#Cc1ccc(C([O-])CC(=O)CF)cc1; 14.993
- mercapto: N#Cc1ccc(C(O)CC(=O)CS)cc1; N#Cc1ccc(C([O-])CC(=O)CS)cc1; 15.008
- aminomethyl: N#Cc1ccc(C(O)CC(=O)CCN)cc1; N#Cc1ccc(C([O-])CC(=O)CCN)cc1; 15.011
- isopropenyl: C=C(C)CC(=O)CC(O)c1ccc(C#N)cc1; C=C(C)CC(=O)CC([O-])c1ccc(C#N)cc1; 15.089
- H: CC(=O)CC(O)c1ccc(C#N)cc1; CC(=O)CC([O-])c1ccc(C#N)cc1; 15.182